**Conformers (calculated, gas phase, atoms numbered as in the SMILES, hydrogens last, from a machine-learned potential, ±0.004 eV)**

C[C@H](C1CC1)[C@@H]1S[C@H]2CNCC[C@@H]12

| conformer | shape | energy above the lowest (eV) |
| --- | --- | --- |
| 1 | C1-C2-C3-C4 149°; C1-C2-C6-S7 -63°; S7 on C8 axial; C6 on C13 axial | 0.000 |
| 2 | C1-C2-C3-C4 153°; C1-C2-C6-S7 59° | 0.025 |
| 3 | C1-C2-C3-C4 21°; C1-C2-C6-S7 -64°; S7 on C8 axial; C6 on C13 axial | 0.065 |
| 4 | C1-C2-C3-C4 23°; C1-C2-C6-S7 -64° | 0.094 |
| 5 | C1-C2-C3-C4 153°; C1-C2-C6-S7 53° | 0.103 |

C[C@H](C1CC1)[C@@H]1S[C@@H]2CNCC[C@H]12

| conformer | shape | energy above the lowest (eV) |
| --- | --- | --- |
| 1 | C1-C2-C3-C4 -46°; C1-C2-C6-S7 -60° | 0.000 |
| 2 | C1-C2-C3-C4 -148°; C1-C2-C6-S7 -54° | 0.044 |
| 3 | C1-C2-C3-C4 87°; C1-C2-C6-S7 174° | 0.098 |
| 4 | C1-C2-C3-C4 81°; C1-C2-C6-S7 56° | 0.110 |
| 5 | C1-C2-C3-C4 146°; C1-C2-C6-S7 -52° | 0.116 |

C[C@H]([C@H]1C[C@H]1C(=O)Nc1cnns1)N1CCC[C@](S)(C(F)(F)F)C1

| conformer | shape | energy above the lowest (eV) |
| --- | --- | --- |
| 1 | C1-C2-C3-C4 94°; C4-C5-C6-O7 7°; C5-C6-N8-C9 -169°; C6-N8-C9-C10 171°; C1-C2-N14-C15 -79°; C2 on N14 equatorial; S19 on C18 equatorial; C20 on C18 axial | 0.000 |
| 2 | C1-C2-C3-C4 93°; C4-C5-C6-O7 7°; C5-C6-N8-C9 -169°; C6-N8-C9-C10 170°; C1-C2-N14-C15 -79°; C2 on N14 equatorial; S19 on C18 equatorial; C20 on C18 axial | 0.002 |
| 3 | C1-C2-C3-C4 -152°; C4-C5-C6-O7 148°; C5-C6-N8-C9 180°; C6-N8-C9-C10 10°; C1-C2-N14-C15 -11°; C2 on N14 equatorial; S19 on C18 axial; C20 on C18 equatorial | 0.215 |
| 4 | C1-C2-C3-C4 75°; C4-C5-C6-O7 -176°; C5-C6-N8-C9 174°; C6-N8-C9-C10 -178°; C1-C2-N14-C15 -163°; C2 on N14 equatorial; S19 on C18 axial; C20 on C18 equatorial | 0.233 |
| 5 | C1-C2-C3-C4 97°; C4-C5-C6-O7 -167°; C5-C6-N8-C9 168°; C6-N8-C9-C10 -174°; C1-C2-N14-C15 -73°; C2 on N14 equatorial; S19 on C18 equatorial; C20 on C18 axial | 0.327 |

C[C@H]([C@H]1C[C@@H]1C(=O)Nc1cnns1)N1CCC[C@](S)(C(F)(F)F)C1

| conformer | shape | energy above the lowest (eV) |
| --- | --- | --- |
| 1 | C1-C2-C3-C4 99°; C4-C5-C6-O7 -2°; C5-C6-N8-C9 171°; C6-N8-C9-C10 -175°; C1-C2-N14-C15 52°; C2 on N14 equatorial; S19 on C18 axial; C20 on C18 equatorial | 0.000 |
| 2 | C1-C2-C3-C4 98°; C4-C5-C6-O7 -26°; C5-C6-N8-C9 176°; C6-N8-C9-C10 -178°; C1-C2-N14-C15 61°; C2 on N14 equatorial; S19 on C18 axial; C20 on C18 equatorial | 0.024 |
| 3 | C1-C2-C3-C4 77°; C4-C5-C6-O7 -13°; C5-C6-N8-C9 175°; C6-N8-C9-C10 -176°; C1-C2-N14-C15 -56°; C2 on N14 equatorial; S19 on C18 axial; C20 on C18 equatorial | 0.049 |
| 4 | C1-C2-C3-C4 94°; C4-C5-C6-O7 -180°; C5-C6-N8-C9 -176°; C6-N8-C9-C10 -179°; C1-C2-N14-C15 54°; C2 on N14 equatorial; S19 on C18 axial; C20 on C18 equatorial | 0.190 |
| 5 | C1-C2-C3-C4 -142°; C4-C5-C6-O7 -36°; C5-C6-N8-C9 -179°; C6-N8-C9-C10 178°; C1-C2-N14-C15 -157°; C2 on N14 equatorial; S19 on C18 axial; C20 on C18 equatorial | 0.225 |